Reaction thermochemistry, calculated (isolated molecules, 298.15 K, from a machine-learned potential, ±4 kJ/mol):

{"reaction": "CC(=O)NC1CC(S(C)(=O)=O)CCC1=O + NO = CC(=O)NC1CC(S(C)(=O)=O)CCC1=NO + O", "heat_of_reaction_kj_per_mol": -40, "delta_g_kj_per_mol": -36}